Reaction thermochemistry (calculated, gas phase, 298.15 K, ±0.5 to 1 kcal/mol):

reaction	ΔH (kcal/mol)
CSc1nc(N)co1 + O[N+](=O)[O-] (nitric acid) ⇌ CSc1nc(N)c([N+](=O)[O-])o1 + O (water)	-31.3
CSc1nc(N)co1 + ClCl (chlorine) ⇌ CSc1nc(N)c(Cl)o1 + Cl (hydrogen chloride)	-25.9
CSc1nc(N)co1 + ClCl (chlorine) ⇌ Nc1coc(SCCl)n1 + Cl (hydrogen chloride)	-25.2
CSc1nc(N)co1 + OO (hydrogen peroxide) ⇌ CS(=O)c1nc(N)co1 + O (water)	-43.4
N#CCBC1CO1 + O (water) ⇌ N#CCBC(O)CO	-20.1
N#CCBC1CO1 + ClCl (chlorine) ⇌ N#CCBC1OC1Cl + Cl (hydrogen chloride)	-29.5
N#CCBC1CO1 + C (methane) ⇌ C#N (hydrogen cyanide) + CCBC1CO1	11.9
N#CCBC1CO1 + C (methane) ⇌ CBC1CO1 + CC#N (acetonitrile)	1.2
N#CCBC1CO1 + ClCl (chlorine) ⇌ N#CC(Cl)BC1CO1 + Cl (hydrogen chloride)	-22.5
N#CCBC1CO1 + O (water) ⇌ NC(=O)CBC1CO1	-16.8
O=C(C=C(O)c1ccc(F)cc1)CC1CCC1 + BrBr (bromine) ⇌ O=C(CC1CCC1)C(Br)C(O)(Br)c1ccc(F)cc1	-13.4
O=C(C=C(O)c1ccc(F)cc1)CC1CCC1 + O[N+](=O)[O-] (nitric acid) ⇌ O=C(C=C(O)c1ccc(F)cc1[N+](=O)[O-])CC1CCC1 + O (water)	-22.3
O=C(C=C(O)c1ccc(F)cc1)CC1CCC1 + [H][H] (hydrogen) ⇌ CCCCCC(=O)C=C(O)c1ccc(F)cc1	-33.3
O=C(C=C(O)c1ccc(F)cc1)CC1CCC1 + ClCl (chlorine) ⇌ O=C(C=C(O)c1ccc(F)c(Cl)c1)CC1CCC1 + Cl (hydrogen chloride)	-26.3
O=C(C=C(O)c1ccc(F)cc1)CC1CCC1 + NO (hydroxylamine) ⇌ ON=C(C=C(O)c1ccc(F)cc1)CC1CCC1 + O (water)	-6.7
O=C(C=C(O)c1ccc(F)cc1)CC1CCC1 + Br (hydrogen bromide) ⇌ O=C(CC1CCC1)C(Br)C(O)c1ccc(F)cc1	3.4
O=C(C=C(O)c1ccc(F)cc1)CC1CCC1 + Cl (hydrogen chloride) ⇌ O=C(CC1CCC1)C(Cl)C(O)c1ccc(F)cc1	5.4
O=C(C=C(O)c1ccc(F)cc1)CC1CCC1 + CO (methanol) ⇌ COC(O)(C=C(O)c1ccc(F)cc1)CC1CCC1	0.8
CCN1CC(C(C)(C)C)CC1=O + ClCl (chlorine) ⇌ CC(C)(C)C1CC(=O)N(CCCl)C1 + Cl (hydrogen chloride)	-28.9
CCN1CC(C(C)(C)C)CC1=O + ClCl (chlorine) ⇌ CCN1CC(C(C)(C)C)C(Cl)C1=O + Cl (hydrogen chloride)	-26.8
CCN1CC(C(C)(C)C)CC1=O + C (methane) ⇌ CC(C)C (isobutane) + CCN1CC(C)CC1=O	3.8
CCN1CC(C(C)(C)C)CC1=O + C (methane) ⇌ CC (ethane) + CCN1CC(C(C)C)CC1=O	3.7
NCc1ncccc1[N+](=O)[O-] + O[N+](=O)[O-] (nitric acid) ⇌ NCc1nc([N+](=O)[O-])ccc1[N+](=O)[O-] + O (water)	-26.2
NCc1ncccc1[N+](=O)[O-] + C (methane) ⇌ CN (methylamine) + Cc1ncccc1[N+](=O)[O-]	4.2
NCc1ncccc1[N+](=O)[O-] + 3 [H][H] (hydrogen) ⇌ NCc1ncccc1N + 2 O (water)	-115.6
NCc1ncccc1[N+](=O)[O-] + ClCl (chlorine) ⇌ NC(Cl)c1ncccc1[N+](=O)[O-] + Cl (hydrogen chloride)	-32.2
NCc1ncccc1[N+](=O)[O-] + ClCl (chlorine) ⇌ NCc1nccc(Cl)c1[N+](=O)[O-] + Cl (hydrogen chloride)	-24.7
NCc1ncccc1[N+](=O)[O-] + O[N+](=O)[O-] (nitric acid) ⇌ NCc1nccc([N+](=O)[O-])c1[N+](=O)[O-] + O (water)	-19.6
NCc1ncccc1[N+](=O)[O-] + ClCl (chlorine) ⇌ NCc1nc(Cl)ccc1[N+](=O)[O-] + Cl (hydrogen chloride)	-29.7
Nc1ccc([N+](=O)[O-])[nH]1 + 3 [H][H] (hydrogen) ⇌ Nc1ccc(N)[nH]1 + 2 O (water)	-104.0
Nc1ccc([N+](=O)[O-])[nH]1 + O[N+](=O)[O-] (nitric acid) ⇌ Nc1cc([N+](=O)[O-])c([N+](=O)[O-])[nH]1 + O (water)	-19.3
Nc1ccc([N+](=O)[O-])[nH]1 + O[N+](=O)[O-] (nitric acid) ⇌ Nc1[nH]c([N+](=O)[O-])cc1[N+](=O)[O-] + O (water)	-32.6
Nc1ccc([N+](=O)[O-])[nH]1 + ClCl (chlorine) ⇌ Nc1cc(Cl)c([N+](=O)[O-])[nH]1 + Cl (hydrogen chloride)	-24.2
Nc1ccc([N+](=O)[O-])[nH]1 + ClCl (chlorine) ⇌ Nc1[nH]c([N+](=O)[O-])cc1Cl + Cl (hydrogen chloride)	-27.0
C#Cc1nc(CC)cc(S(C)(=O)=O)n1 + [H][H] (hydrogen) ⇌ C=Cc1nc(CC)cc(S(C)(=O)=O)n1	-46.9
C#Cc1nc(CC)cc(S(C)(=O)=O)n1 + ClCl (chlorine) ⇌ C#Cc1nc(CC)c(Cl)c(S(C)(=O)=O)n1 + Cl (hydrogen chloride)	-24.2
C#Cc1nc(CC)cc(S(C)(=O)=O)n1 + ClCl (chlorine) ⇌ C#Cc1nc(CCCl)cc(S(C)(=O)=O)n1 + Cl (hydrogen chloride)	-28.3
C#Cc1nc(CC)cc(S(C)(=O)=O)n1 + C (methane) ⇌ C#C (acetylene) + CCc1cc(S(C)(=O)=O)nc(C)n1	1.4
C#Cc1nc(CC)cc(S(C)(=O)=O)n1 + ClCl (chlorine) ⇌ C#Cc1nc(C(C)Cl)cc(S(C)(=O)=O)n1 + Cl (hydrogen chloride)	-28.3
C#Cc1nc(CC)cc(S(C)(=O)=O)n1 + O[N+](=O)[O-] (nitric acid) ⇌ C#Cc1nc(CC)c([N+](=O)[O-])c(S(C)(=O)=O)n1 + O (water)	-17.7